## Geometry, calculated (gas phase, Å, at the energy minimum)

36
C12H22N2
H 0.03 -1.83 1.57
H 2.49 -1.84 1.24
C 0.70 -1.08 -1.63
H -0.21 -1.20 -3.58
H 2.39 -0.29 0.41
H -1.49 4.76 1.79
H 0.89 -2.53 -3.26
H 0.52 1.70 2.32
H -1.36 0.03 0.96
N -1.37 2.60 1.79
H 2.50 -2.18 -1.23
H -1.86 -2.76 -2.93
H -0.62 4.08 3.19
H 1.28 -0.22 -1.97
C 1.57 -1.93 -0.71
H 1.37 3.94 1.70
H 1.07 -2.88 -0.51
H -0.75 -3.68 -1.95
N 0.20 1.31 0.32
H -0.26 1.77 -0.46
H -1.81 2.11 2.56
C 0.02 2.16 1.46
H 0.31 3.95 0.27
C -1.05 -2.67 -2.21
C 0.41 3.63 1.30
H -1.06 0.13 -1.54
C -0.59 -0.63 -0.92
C -0.85 3.95 2.13
C -0.38 -0.03 0.47
H -2.54 -1.61 -0.98
C 0.14 -1.88 -2.80
C 0.55 -0.90 1.32
C -1.48 -1.88 -0.95
H 0.75 -0.40 2.27
H -1.33 -2.48 -0.06
C 1.85 -1.22 0.60

Structure: C1C[C@@H]2CCC[C@@H](N[C@H]3CCN3)[C@@H]2C1